Conformers (computed, isolated molecules, atoms numbered as in the SMILES, hydrogens last, ±0.004 eV)

CC(=O)O[C@@H]1C[C@@H](C)CCC1=O

{"conformer": "1", "shape": "C1-C2-O4-C5 -172°; C2-O4-C5-C6 -167°", "relative_energy_ev": 0.000}
{"conformer": "2", "shape": "C1-C2-O4-C5 -179°; C2-O4-C5-C6 -83°", "relative_energy_ev": 0.033}
{"conformer": "3", "shape": "C1-C2-O4-C5 175°; C2-O4-C5-C6 71°", "relative_energy_ev": 0.114}
{"conformer": "4", "shape": "C1-C2-O4-C5 -172°; C2-O4-C5-C6 -162°", "relative_energy_ev": 0.135}
{"conformer": "5", "shape": "C1-C2-O4-C5 179°; C2-O4-C5-C6 -88°", "relative_energy_ev": 0.179}

CC(=O)O[C@@H]1C[C@H](C)CCC1=O

{"conformer": "1", "shape": "C1-C2-O4-C5 -172°; C2-O4-C5-C6 -167°", "relative_energy_ev": 0.000}
{"conformer": "2", "shape": "C1-C2-O4-C5 180°; C2-O4-C5-C6 -87°", "relative_energy_ev": 0.070}
{"conformer": "3", "shape": "C1-C2-O4-C5 171°; C2-O4-C5-C6 71°", "relative_energy_ev": 0.105}
{"conformer": "4", "shape": "C1-C2-O4-C5 -172°; C2-O4-C5-C6 -162°", "relative_energy_ev": 0.205}
{"conformer": "5", "shape": "C1-C2-O4-C5 177°; C2-O4-C5-C6 73°", "relative_energy_ev": 0.243}

NC[C@@H]1CCN[C@@H]2[C@@H]1ON[C@@H]2S

{"conformer": "1", "shape": "H13-N1-C2-C3 175°; N1-C2-C3-C4 -66°; N10-C11-S12-H27 153°; C2 on C3 axial; C11 on C7 equatorial; O9 on C8 equatorial", "relative_energy_ev": 0.000}
{"conformer": "2", "shape": "H13-N1-C2-C3 78°; N1-C2-C3-C4 -65°; N10-C11-S12-H27 -61°; C2 on C3 axial; C11 on C7 equatorial; O9 on C8 equatorial", "relative_energy_ev": 0.038}
{"conformer": "3", "shape": "H13-N1-C2-C3 84°; N1-C2-C3-C4 70°; N10-C11-S12-H27 -61°; C2 on C3 axial; C11 on C7 equatorial; O9 on C8 equatorial", "relative_energy_ev": 0.088}
{"conformer": "4", "shape": "H13-N1-C2-C3 81°; N1-C2-C3-C4 67°; N10-C11-S12-H27 -137°", "relative_energy_ev": 0.108}
{"conformer": "5", "shape": "H13-N1-C2-C3 162°; N1-C2-C3-C4 54°; N10-C11-S12-H27 79°; C2 on C3 axial; C11 on C7 equatorial; O9 on C8 equatorial", "relative_energy_ev": 0.135}